## Calculated tautomers (gas phase, 298.15 K, ±0.009 to 0.03 eV)

tautomer A: tautomer B; ΔH (A to B) (eV); ΔG (A to B) (eV)
COc1ccc(C(O)C=CC(O)=S)cc1: COc1ccc(C(O)C=CC(=O)S)cc1; -0.132; -0.150
O=NCCl: ON=CCl; -0.769; -0.734
OC=C1CCC(C2CC2)C1: O=CC1CCC(C2CC2)C1; -0.303; -0.311
c1cc2cncc-2c[nH]1: c1cc2c[nH]cc2cn1; -0.411; -0.407